Distorted molecules: calculated positions (Å) and forces (eV/Å, ±0.009); atoms in the order of the SMILES, hydrogens last

[SiH3]Cc1cccc(CCl)c1:

Energy above the relaxed shape: 0.361 eV

| atom | x (Å) | y (Å) | z (Å) | Fx (eV/Å) | Fy (eV/Å) | Fz (eV/Å) |
| --- | --- | --- | --- | --- | --- | --- |
| Si1 | -2.950 | 0.609 | 0.923 | 0.228 | 0.355 | 1.441 |
| C2 | -1.401 | 1.630 | 0.570 | 0.716 | -2.598 | -1.176 |
| C3 | -0.164 | 0.672 | 0.440 | -2.168 | 1.126 | -2.064 |
| C4 | 0.590 | 0.360 | 1.520 | 0.833 | -0.147 | 1.254 |
| C5 | 1.688 | -0.496 | 1.398 | -0.565 | -0.092 | -0.782 |
| C6 | 1.965 | -1.053 | 0.146 | 1.531 | -0.770 | 1.766 |
| C7 | 1.180 | -0.760 | -0.936 | 0.752 | -0.809 | -1.747 |
| C8 | 1.530 | -1.363 | -2.281 | 1.015 | 1.073 | 1.060 |
| Cl9 | 2.595 | -0.211 | -3.230 | -0.272 | -0.407 | 0.297 |
| C10 | 0.123 | 0.092 | -0.827 | -0.258 | 0.761 | 2.176 |
| H11 | -4.089 | 1.556 | 1.146 | 0.135 | -0.335 | -0.234 |
| H12 | -3.209 | -0.368 | -0.126 | -0.117 | -0.157 | -0.264 |
| H13 | -2.726 | -0.111 | 2.261 | -0.140 | 0.316 | -0.858 |
| H14 | -1.268 | 2.295 | 1.362 | 0.298 | 1.178 | 1.280 |
| H15 | -1.538 | 2.181 | -0.348 | 0.022 | 0.253 | -0.279 |
| H16 | 0.328 | 0.804 | 2.476 | 0.166 | -0.129 | -0.026 |
| H17 | 2.254 | -0.749 | 2.265 | 0.404 | -0.119 | 0.299 |
| H18 | 2.830 | -1.753 | 0.066 | -0.823 | 0.666 | -0.114 |
| H19 | 2.096 | -2.282 | -2.171 | -0.125 | -0.022 | -0.164 |
| H20 | 0.657 | -1.455 | -2.858 | -0.942 | -0.442 | -0.871 |
| H21 | -0.475 | 0.325 | -1.657 | -0.691 | 0.299 | -0.995 |

[SiH3]CC[C@H](Cl)[C@H]1CO1:

Energy above the relaxed shape: 6.744 eV

| atom | x (Å) | y (Å) | z (Å) | Fx (eV/Å) | Fy (eV/Å) | Fz (eV/Å) |
| --- | --- | --- | --- | --- | --- | --- |
| Si1 | -2.424 | 0.445 | 1.719 | -4.313 | 6.927 | 3.385 |
| C2 | -0.836 | 0.901 | 1.360 | 2.362 | -4.515 | 2.651 |
| C3 | -0.600 | 0.083 | 0.235 | 2.797 | 0.390 | -9.569 |
| C4 | 0.983 | 0.357 | -0.440 | -4.332 | -2.666 | 2.333 |
| Cl5 | 1.319 | 1.896 | -0.932 | 0.402 | 2.364 | -0.476 |
| C6 | 1.133 | -0.610 | -1.464 | 4.285 | -4.327 | -7.767 |
| C7 | 2.722 | -1.169 | -1.806 | -10.748 | -1.638 | -4.087 |
| O8 | 1.479 | -2.119 | -1.349 | 0.809 | 4.370 | 0.686 |
| H9 | -3.285 | 1.067 | 0.777 | -0.700 | 0.123 | -1.094 |
| H10 | -2.860 | -0.682 | 2.105 | -1.204 | -5.903 | 1.171 |
| H11 | -3.046 | 1.277 | 3.165 | 1.090 | -1.017 | -1.948 |
| H12 | -0.148 | 0.479 | 2.104 | 0.060 | 0.810 | 0.269 |
| H13 | -0.648 | 1.803 | 1.065 | 0.899 | 5.661 | -0.826 |
| H14 | -0.582 | -0.965 | 0.195 | -0.242 | -1.519 | 1.034 |
| H15 | -1.142 | 0.285 | -0.927 | 0.430 | 0.011 | 3.628 |
| H16 | 1.500 | -0.036 | 0.351 | 2.111 | -0.031 | 2.235 |
| H17 | 0.686 | -0.427 | -2.592 | 0.564 | -0.285 | 3.253 |
| H18 | 2.871 | -1.551 | -2.797 | 0.579 | 0.594 | -0.189 |
| H19 | 3.363 | -1.070 | -1.125 | 5.149 | 0.648 | 5.313 |

ClCc1ccc(Cc2ccccc2)o1:

Energy above the relaxed shape: 0.557 eV

| atom | x (Å) | y (Å) | z (Å) | Fx (eV/Å) | Fy (eV/Å) | Fz (eV/Å) |
| --- | --- | --- | --- | --- | --- | --- |
| Cl1 | -0.369 | -3.631 | 3.964 | 0.506 | 0.307 | -0.049 |
| C2 | 1.177 | -2.856 | 3.324 | -1.035 | -0.729 | -0.631 |
| C3 | 0.900 | -2.079 | 2.118 | 1.442 | -2.843 | -3.083 |
| C4 | 1.127 | -2.426 | 0.766 | -1.363 | 2.825 | 1.853 |
| C5 | 0.639 | -1.285 | 0.016 | 0.137 | -0.332 | 2.308 |
| C6 | 0.174 | -0.375 | 0.925 | 0.400 | -1.386 | 0.243 |
| C7 | -0.476 | 0.947 | 0.826 | 1.454 | 1.067 | 1.397 |
| C8 | -0.571 | 1.441 | -0.567 | -2.894 | -1.796 | 0.278 |
| C9 | 0.412 | 2.103 | -1.184 | 2.566 | 1.074 | 0.261 |
| C10 | 0.321 | 2.471 | -2.493 | 0.027 | 0.853 | -1.700 |
| C11 | -0.812 | 2.178 | -3.219 | -0.524 | 0.007 | -2.123 |
| C12 | -1.846 | 1.449 | -2.643 | 0.086 | 0.106 | 0.667 |
| C13 | -1.731 | 1.089 | -1.299 | 0.239 | 0.308 | -0.407 |
| O14 | 0.357 | -0.905 | 2.201 | -1.310 | 2.717 | -0.072 |
| H15 | 1.560 | -2.235 | 4.085 | 0.379 | 0.413 | 1.033 |
| H16 | 1.825 | -3.688 | 3.081 | 0.121 | 0.058 | 0.123 |
| H17 | 1.538 | -3.276 | 0.342 | 0.701 | -1.484 | -0.335 |
| H18 | 0.666 | -1.139 | -1.009 | -0.031 | 0.145 | -1.614 |
| H19 | -1.414 | 0.946 | 1.348 | -0.712 | -0.176 | -0.014 |
| H20 | 0.134 | 1.670 | 1.427 | -0.262 | -0.448 | -0.416 |
| H21 | 1.331 | 2.355 | -0.659 | -0.201 | -0.090 | 0.124 |
| H22 | 1.093 | 3.035 | -3.013 | 0.064 | -0.172 | 0.414 |
| H23 | -0.891 | 2.471 | -4.315 | 0.170 | -0.328 | 1.620 |
| H24 | -2.728 | 1.202 | -3.214 | -0.041 | -0.056 | 0.022 |
| H25 | -2.537 | 0.548 | -0.823 | 0.081 | -0.042 | 0.100 |